Enthalpies of isomers of C10H20BNO4S2 (calculated, isolated molecules, 298.15 K, machine-learned potential, ±0.012 eV)

isomer	enthalpy above the lowest of these (eV)
CS(=O)(=O)[C@H]1CC[C@H]2CC[C@@H](B(O)O)[C@H]2SCN1	0.356
CS(=O)(=O)[C@H]1CC[C@H]2CC[C@H](B(O)O)[C@H]2SCN1	0.000
CS(=O)(=O)[C@H]1CC[C@@H]2CC[C@H](B(O)O)[C@H]2SCN1	0.090
CS(=O)(=O)[C@H]1CC[C@H]2CC[C@@H](B(O)O)[C@@H]2SCN1	0.146